# Bond strengths, calculated (isolated molecules, 298.15 K, some bonds left out, machine-learned potential, ±2 kJ/mol)

## CC(=O)Nc1cc(C(N)=O)ccc1[N+](=O)[O-]

bond: radicals formed; bond dissociation enthalpy (kJ/mol)
- C-N: CC(=O)Nc1[c]ccc(C(N)=O)c1 + O=[N+][O-]; 307
- C-N: acetyl radical (C[C]=O) + [NH]c1cc(C(N)=O)ccc1[N+](=O)[O-]; 366
- C-C: methyl radical ([CH3]) + NC(=O)c1ccc([N+](=O)[O-])c(N[C]=O)c1; 376
- C-H: [CH2]C(=O)Nc1cc(C(N)=O)ccc1[N+](=O)[O-] + hydrogen atom ([H]); 409
- C-N: CC(=O)Nc1cc([C]=O)ccc1[N+](=O)[O-] + amino radical ([NH2]); 421
- C-C: CC(=O)Nc1c[c]ccc1[N+](=O)[O-] + N[C]=O; 422
- N-H: CC(=O)[N]c1cc(C(N)=O)ccc1[N+](=O)[O-] + hydrogen atom ([H]); 435
- C-H: CC(=O)Nc1[c]c(C(N)=O)ccc1[N+](=O)[O-] + hydrogen atom ([H]); 456
- N-H: CC(=O)Nc1cc(C([NH])=O)ccc1[N+](=O)[O-] + hydrogen atom ([H]); 471
- C-N: CC([NH])=O + NC(=O)c1c[c]c([N+](=O)[O-])cc1; 476
- C-H: CC(=O)Nc1cc(C(N)=O)[c]cc1[N+](=O)[O-] + hydrogen atom ([H]); 480
- C-H: CC(=O)Nc1cc(C(N)=O)c[c]c1[N+](=O)[O-] + hydrogen atom ([H]); 480

## CN(c1ncccc1NCC(=O)O)C12NCSC1CCCS2

- C-N: C[N]c1ncccc1NCC(=O)O + C1CS[C]2NCSC2C1; 239
- C-N: methyl radical ([CH3]) + O=C(O)CNc1cccnc1[N]C12NCSC1CCCS2; 259
- C-N: CN(c1ncccc1[NH])C12NCSC1CCCS2 + [CH2]C(=O)O; 281
- C-H: CN(c1ncccc1N[CH]C(=O)O)C12NCSC1CCCS2 + hydrogen atom ([H]); 336
- C-C: [CH2]Nc1cccnc1N(C)C12NCSC1CCCS2 + O=[C]O; 345
- C-H: CN(c1ncccc1NCC(=O)O)C12NCS[C]1CCCS2 + hydrogen atom ([H]); 359
- C-H: CN(c1ncccc1NCC(=O)O)C12N[CH]SC1CCCS2 + hydrogen atom ([H]); 368
- N-H: CN(c1ncccc1[N]CC(=O)O)C12NCSC1CCCS2 + hydrogen atom ([H]); 374
- C-N: C[N]C12NCSC1CCCS2 + O=C(O)CNc1[c]nccc1; 377
- C-H: CN(c1ncccc1NCC(=O)O)C12NCSC1CC[CH]S2 + hydrogen atom ([H]); 389
- C-H: [CH2]N(c1ncccc1NCC(=O)O)C12NCSC1CCCS2 + hydrogen atom ([H]); 394
- N-H: CN(c1ncccc1NCC(=O)O)C12[N]CSC1CCCS2 + hydrogen atom ([H]); 399
- C-H: CN(c1ncccc1NCC(=O)O)C12NCSC1C[CH]CS2 + hydrogen atom ([H]); 405
- C-H: CN(c1ncccc1NCC(=O)O)C12NCSC1[CH]CCS2 + hydrogen atom ([H]); 406
- C-N: CN(c1[c]cccn1)C12NCSC1CCCS2 + [NH]CC(=O)O; 417
- C-H: CN(c1n[c]ccc1NCC(=O)O)C12NCSC1CCCS2 + hydrogen atom ([H]); 440
- C-O: CN(c1ncccc1NC[C]=O)C12NCSC1CCCS2 + hydroxyl radical ([OH]); 457
- C-H: CN(c1ncc[c]c1NCC(=O)O)C12NCSC1CCCS2 + hydrogen atom ([H]); 468
- C-H: CN(c1nc[c]cc1NCC(=O)O)C12NCSC1CCCS2 + hydrogen atom ([H]); 474

## CC(=O)Oc1ccc(C(C)(C)C)cc1

- C-O: acetyl radical (C[C]=O) + CC(C)(C)c1ccc([O])cc1; 314
- C-C: C[C](C)c1ccc(OC(C)=O)cc1 + methyl radical ([CH3]); 317
- C-C: methyl radical ([CH3]) + CC(C)(C)c1ccc(O[C]=O)cc1; 391
- C-H: [CH2]C(=O)Oc1ccc(C(C)(C)C)cc1 + hydrogen atom ([H]); 412
- C-C: CC(=O)Oc1cc[c]cc1 + tert-butyl radical (C[C](C)C); 414
- C-O: CC([O])=O + CC(C)(C)c1cc[c]cc1; 419
- C-H: [CH2]C(C)(C)c1ccc(OC(C)=O)cc1 + hydrogen atom ([H]); 428
- C-H: CC(=O)Oc1c[c]c(C(C)(C)C)cc1 + hydrogen atom ([H]); 467
- C-H: CC(=O)Oc1[c]cc(C(C)(C)C)cc1 + hydrogen atom ([H]); 475

## C=C(C)C(C)=CO

- O-H: C=C(C)C(C)=C[O] + hydrogen atom ([H]); 314
- C-H: [CH2]C(=CO)C(=C)C + hydrogen atom ([H]); 369
- C-H: [CH2]C(=C)C(C)=CO + hydrogen atom ([H]); 375
- C-C: C=[C]C(C)=CO + methyl radical ([CH3]); 377
- C-C: C=C(C)[C]=CO + methyl radical ([CH3]); 399
- C-H: C=C(C)C(C)=[C]O + hydrogen atom ([H]); 454
- C-O: [CH]=C(C)C(=C)C + hydroxyl radical ([OH]); 456
- C-H: [CH]=C(C)C(C)=CO + hydrogen atom ([H]); 461
- C-C: C=[C]C + C[C]=CO; 467

## propargylcyclobutane (C#CCC1CCC1)

- C-C: C#C[CH2] + [CH]1CCC1; 334
- C-H: C#C[CH]C1CCC1 + hydrogen atom ([H]); 370
- C-H: C#CC[C]1CCC1 + hydrogen atom ([H]); 416
- C-H: C#CCC1C[CH]C1 + hydrogen atom ([H]); 419
- C-H: C#CCC1[CH]CC1 + hydrogen atom ([H]); 421
- C-C: [C]#C + [CH2]C1CCC1; 521
- C-H: [C]#CCC1CCC1 + hydrogen atom ([H]); 556

## CC(C)NC(=O)NS

- N-S: CC(C)NC([NH])=O + sulfanyl radical ([SH]); 294
- S-H: CC(C)NC(=O)N[S] + hydrogen atom ([H]); 300
- C-N: CC(C)N[C]=O + [NH]S; 329
- N-H: CC(C)NC(=O)[N]S + hydrogen atom ([H]); 353
- C-C: methyl radical ([CH3]) + C[CH]NC(=O)NS; 353
- C-H: C[C](C)NC(=O)NS + hydrogen atom ([H]); 398
- C-N: isopropyl radical (C[CH]C) + [NH]C(=O)NS; 399
- C-N: CC(C)[NH] + O=[C]NS; 407
- C-H: [CH2]C(C)NC(=O)NS + hydrogen atom ([H]); 428
- N-H: CC(C)[N]C(=O)NS + hydrogen atom ([H]); 446

## CC(=O)Nc1cncc(N)c1

- C-N: acetyl radical (C[C]=O) + [NH]c1cncc(N)c1; 350
- C-C: methyl radical ([CH3]) + Nc1cncc(N[C]=O)c1; 369
- N-H: CC(=O)Nc1cncc([NH])c1 + hydrogen atom ([H]); 385
- N-H: CC(=O)[N]c1cncc(N)c1 + hydrogen atom ([H]); 405
- C-H: [CH2]C(=O)Nc1cncc(N)c1 + hydrogen atom ([H]); 410
- C-N: CC(=O)Nc1c[c]cnc1 + amino radical ([NH2]); 438
- C-H: CC(=O)Nc1[c]ncc(N)c1 + hydrogen atom ([H]); 447
- C-H: CC(=O)Nc1cn[c]c(N)c1 + hydrogen atom ([H]); 450
- C-N: CC([NH])=O + Nc1c[c]cnc1; 462
- C-H: CC(=O)Nc1[c]c(N)cnc1 + hydrogen atom ([H]); 475

## COC1COC(=O)C1C(=O)O

- C-O: methoxy radical (C[O]) + O=C(O)C1[CH]COC1=O; 361
- C-O: methyl radical ([CH3]) + [O]C1COC(=O)C1C(=O)O; 368
- C-C: COC1[CH]C(=O)OC1 + O=[C]O; 369
- C-H: COC1COC(=O)[C]1C(=O)O + hydrogen atom ([H]); 385
- C-H: CO[C]1COC(=O)C1C(=O)O + hydrogen atom ([H]); 404
- C-H: [CH2]OC1COC(=O)C1C(=O)O + hydrogen atom ([H]); 407
- C-H: COC1[CH]OC(=O)C1C(=O)O + hydrogen atom ([H]); 416
- C-O: COC1COC(=O)C1[C]=O + hydroxyl radical ([OH]); 469
- O-H: COC1COC(=O)C1C([O])=O + hydrogen atom ([H]); 471